Conformers (computed, gas phase, atoms numbered as in the SMILES, hydrogens last, from a machine-learned potential, ±0.004 eV)

CC(=O)/C=C/C=C/C=C\C1CCC1

conformer: shape | ΔE (eV)
1: C1-C2-C4-C5 -1°; C4-C5-C6-C7 180°; C6-C7-C8-C9 179°; C8-C9-C10-C11 -129° | 0.000
2: C1-C2-C4-C5 179°; C4-C5-C6-C7 179°; C6-C7-C8-C9 179°; C8-C9-C10-C11 -129° | 0.011
3: C1-C2-C4-C5 177°; C4-C5-C6-C7 179°; C6-C7-C8-C9 179°; C8-C9-C10-C11 134° | 0.059
4: C1-C2-C4-C5 0°; C4-C5-C6-C7 180°; C6-C7-C8-C9 180°; C8-C9-C10-C11 179° | 0.080
5: C1-C2-C4-C5 0°; C4-C5-C6-C7 -179°; C6-C7-C8-C9 37°; C8-C9-C10-C11 -109° | 0.123

CC(=O)/C=C/C=C\C=C\C1CCC1

1: C1-C2-C4-C5 1°; C4-C5-C6-C7 -179°; C6-C7-C8-C9 179°; C8-C9-C10-C11 127° | 0.000
2: C1-C2-C4-C5 -177°; C4-C5-C6-C7 -179°; C6-C7-C8-C9 179°; C8-C9-C10-C11 -129° | 0.006
3: C1-C2-C4-C5 180°; C4-C5-C6-C7 179°; C6-C7-C8-C9 -180°; C8-C9-C10-C11 -116° | 0.021
4: C1-C2-C4-C5 -1°; C4-C5-C6-C7 179°; C6-C7-C8-C9 -179°; C8-C9-C10-C11 131° | 0.044
5: C1-C2-C4-C5 0°; C4-C5-C6-C7 173°; C6-C7-C8-C9 -42°; C8-C9-C10-C11 129° | 0.119

CC(=O)[C@H](N)C(=O)OCS(C)(=O)=O

1: C1-C2-C4-N5 -162°; C2-C4-N5-H18 -41°; C2-C4-C6-O7 -100°; C4-C6-O8-C9 -162°; C6-O8-C9-S10 92° | 0.000
2: C1-C2-C4-N5 173°; C2-C4-N5-H18 50°; C2-C4-C6-O7 -94°; C4-C6-O8-C9 -179°; C6-O8-C9-S10 76° | 0.022
3: C1-C2-C4-N5 -71°; C2-C4-N5-H18 169°; C2-C4-C6-O7 -76°; C4-C6-O8-C9 -177°; C6-O8-C9-S10 103° | 0.034
4: C1-C2-C4-N5 -70°; C2-C4-N5-H18 166°; C2-C4-C6-O7 105°; C4-C6-O8-C9 179°; C6-O8-C9-S10 77° | 0.036
5: C1-C2-C4-N5 57°; C2-C4-N5-H18 -151°; C2-C4-C6-O7 137°; C4-C6-O8-C9 -178°; C6-O8-C9-S10 -78° | 0.066

CC[C@](C)(CB(O)O)[C@@H]1CC[C@H](NC(=O)CSC)N1

1: C1-C2-C3-C4 60°; C2-C3-C5-B6 -168°; C3-C5-B6-O7 -74°; C5-B6-O7-H30 -161°; C5-B6-O8-H31 174°; hydrogen bond N13-H···O7 2.07 Å | 0.000
2: C1-C2-C3-C4 180°; C2-C3-C5-B6 64°; C3-C5-B6-O7 104°; C5-B6-O7-H30 1°; C5-B6-O8-H31 -179° | 0.197

CC[C@](C)(CB(O)O)[C@@H]1CC[C@@H](NC(=O)CSC)N1

1: C1-C2-C3-C4 178°; C2-C3-C5-B6 57°; C3-C5-B6-O7 177°; C5-B6-O7-H30 -2°; C5-B6-O8-H31 180° | 0.000
2: C1-C2-C3-C4 60°; C2-C3-C5-B6 -173°; C3-C5-B6-O7 -77°; C5-B6-O7-H30 6°; C5-B6-O8-H31 174° | 0.001
3: C1-C2-C3-C4 -180°; C2-C3-C5-B6 47°; C3-C5-B6-O7 70°; C5-B6-O7-H30 180°; C5-B6-O8-H31 -180° | 0.042
4: C1-C2-C3-C4 65°; C2-C3-C5-B6 67°; C3-C5-B6-O7 -132°; C5-B6-O7-H30 -175°; C5-B6-O8-H31 177° | 0.175

C1CC[C@H]2COCS[C@H]2COC1

1: C3 on C4 axial; C10 on C9 equatorial | 0.000
2: differs in other angles | 0.121
3: differs in other angles | 0.208
4: differs in other angles | 0.342